Calculated proton affinities (gas phase, 298.15 K, ±0.5 kcal/mol)

**CSCNS(=O)(=O)CC#N**

ion formed,atom,proton affinity (kcal/mol)
C[SH+]CNS(=O)(=O)CC#N,S,195.7
CSCNS(=O)(=O)CC#[NH+],N,184.6
CSCNS(=O)(=[OH+])CC#N,O,183.8

**CO[SiH2]N**

ion formed,atom,proton affinity (kcal/mol)
CO[SiH2][NH3+],N,209.8
C[OH+][SiH2]N,O,195.3

**COC(=O)CC(=O)C=CCF**

ion formed,atom,proton affinity (kcal/mol)
COC(=O)CC(=[OH+])C=CCF,O,213.4